Conformers (calculated, gas phase, atoms numbered as in the SMILES, hydrogens last, from a machine-learned potential, ±0.1 kcal/mol):

CCO[C@]1(Cl)C[C@H]2SC[C@@H](OCc3ccccc3)C[C@H]2N1:

{"conformer": "1", "shape": "C1-C2-O3-C4 -173°; C2-O3-C4-Cl5 -64°; C9-C10-O11-C12 -53°; C10-O11-C12-C13 -58°; O11-C12-C13-C14 131°; C6 on C7 equatorial; O11 on C10 axial; N21 on C20 axial; hydrogen bond N21-H···O11 2.13 Å", "delta_e_kcal_per_mol": 0.00}
{"conformer": "2", "shape": "C1-C2-O3-C4 -180°; C2-O3-C4-Cl5 -72°; C9-C10-O11-C12 -81°; C10-O11-C12-C13 -67°; O11-C12-C13-C14 127°; C6 on C7 axial; O11 on C10 equatorial; N21 on C20 equatorial", "delta_e_kcal_per_mol": 0.04}
{"conformer": "3", "shape": "C1-C2-O3-C4 178°; C2-O3-C4-Cl5 -73°; C9-C10-O11-C12 -71°; C10-O11-C12-C13 -163°; O11-C12-C13-C14 38°; C6 on C7 axial; O11 on C10 equatorial; N21 on C20 equatorial", "delta_e_kcal_per_mol": 1.08}
{"conformer": "4", "shape": "C1-C2-O3-C4 -174°; C2-O3-C4-Cl5 -66°; C9-C10-O11-C12 -78°; C10-O11-C12-C13 173°; O11-C12-C13-C14 -88°; hydrogen bond N21-H···O11 2.08 Å", "delta_e_kcal_per_mol": 3.32}
{"conformer": "5", "shape": "C1-C2-O3-C4 180°; C2-O3-C4-Cl5 -66°; C9-C10-O11-C12 -152°; C10-O11-C12-C13 71°; O11-C12-C13-C14 -137°", "delta_e_kcal_per_mol": 3.68}

CCO[C@]1(Cl)C[C@H]2SC[C@@H](OCc3ccccc3)C[C@@H]2N1:

{"conformer": "1", "shape": "C1-C2-O3-C4 179°; C2-O3-C4-Cl5 -72°; C9-C10-O11-C12 -174°; C10-O11-C12-C13 61°; O11-C12-C13-C14 53°", "delta_e_kcal_per_mol": 0.00}
{"conformer": "2", "shape": "C1-C2-O3-C4 -178°; C2-O3-C4-Cl5 -71°; C9-C10-O11-C12 -82°; C10-O11-C12-C13 178°; O11-C12-C13-C14 -49°", "delta_e_kcal_per_mol": 0.96}
{"conformer": "3", "shape": "C1-C2-O3-C4 179°; C2-O3-C4-Cl5 -72°; C9-C10-O11-C12 -171°; C10-O11-C12-C13 169°; O11-C12-C13-C14 -38°", "delta_e_kcal_per_mol": 1.05}
{"conformer": "4", "shape": "C1-C2-O3-C4 -179°; C2-O3-C4-Cl5 -72°; C9-C10-O11-C12 -171°; C10-O11-C12-C13 168°; O11-C12-C13-C14 -30°", "delta_e_kcal_per_mol": 1.07}
{"conformer": "5", "shape": "C1-C2-O3-C4 -176°; C2-O3-C4-Cl5 -177°; C9-C10-O11-C12 -87°; C10-O11-C12-C13 -70°; O11-C12-C13-C14 -43°", "delta_e_kcal_per_mol": 2.63}

CCO[C@]1(Cl)C[C@@H]2SC[C@H](OCc3ccccc3)C[C@H]2N1:

{"conformer": "1", "shape": "C1-C2-O3-C4 -173°; C2-O3-C4-Cl5 -67°; C9-C10-O11-C12 59°; C10-O11-C12-C13 166°; O11-C12-C13-C14 152°; C6 on C7 equatorial; O11 on C10 axial; N21 on C20 equatorial", "delta_e_kcal_per_mol": 0.00}
{"conformer": "2", "shape": "C1-C2-O3-C4 179°; C2-O3-C4-Cl5 63°; C9-C10-O11-C12 164°; C10-O11-C12-C13 89°; O11-C12-C13-C14 47°; C6 on C7 equatorial; O11 on C10 axial; N21 on C20 equatorial", "delta_e_kcal_per_mol": 0.29}
{"conformer": "3", "shape": "C1-C2-O3-C4 179°; C2-O3-C4-Cl5 66°; C9-C10-O11-C12 62°; C10-O11-C12-C13 168°; O11-C12-C13-C14 2°; C6 on C7 equatorial; O11 on C10 axial; N21 on C20 equatorial", "delta_e_kcal_per_mol": 1.73}
{"conformer": "4", "shape": "C1-C2-O3-C4 -180°; C2-O3-C4-Cl5 -71°; C9-C10-O11-C12 76°; C10-O11-C12-C13 170°; O11-C12-C13-C14 -60°", "delta_e_kcal_per_mol": 3.52}
{"conformer": "5", "shape": "C1-C2-O3-C4 -172°; C2-O3-C4-Cl5 -68°; C9-C10-O11-C12 82°; C10-O11-C12-C13 -176°; O11-C12-C13-C14 -142°", "delta_e_kcal_per_mol": 3.60}

C[C@H]1OCC[C@@]2(P(C)C)N[C@@H]12:

{"conformer": "1", "shape": "C5-C6-P7-C8 74°", "delta_e_kcal_per_mol": 0.00}
{"conformer": "2", "shape": "C5-C6-P7-C8 48°", "delta_e_kcal_per_mol": 0.62}
{"conformer": "3", "shape": "C5-C6-P7-C8 43°", "delta_e_kcal_per_mol": 0.93}
{"conformer": "4", "shape": "C5-C6-P7-C8 -79°", "delta_e_kcal_per_mol": 1.07}
{"conformer": "5", "shape": "C5-C6-P7-C8 -178°", "delta_e_kcal_per_mol": 4.62}

COc1cccc(C(=O)OCC2CC2)c1:

{"conformer": "1", "shape": "C1-O2-C3-C4 179°; C6-C7-C8-O9 178°; C7-C8-O10-C11 178°; C8-O10-C11-C12 -95°; O10-C11-C12-C13 154°", "delta_e_kcal_per_mol": 0.00}
{"conformer": "2", "shape": "C1-O2-C3-C4 -179°; C6-C7-C8-O9 -178°; C7-C8-O10-C11 179°; C8-O10-C11-C12 -76°; O10-C11-C12-C13 -73°", "delta_e_kcal_per_mol": 0.04}
{"conformer": "3", "shape": "C1-O2-C3-C4 -180°; C6-C7-C8-O9 -178°; C7-C8-O10-C11 179°; C8-O10-C11-C12 -179°; O10-C11-C12-C13 -151°", "delta_e_kcal_per_mol": 0.10}
{"conformer": "4", "shape": "C1-O2-C3-C4 180°; C6-C7-C8-O9 -4°; C7-C8-O10-C11 178°; C8-O10-C11-C12 -79°; O10-C11-C12-C13 -74°", "delta_e_kcal_per_mol": 0.38}
{"conformer": "5", "shape": "C1-O2-C3-C4 180°; C6-C7-C8-O9 -2°; C7-C8-O10-C11 -180°; C8-O10-C11-C12 180°; O10-C11-C12-C13 82°", "delta_e_kcal_per_mol": 0.42}

CC(=O)CCO/C=C/Oc1ccccc1:

{"conformer": "1", "shape": "C1-C2-C4-C5 -147°; C2-C4-C5-O6 70°; C4-C5-O6-C7 -175°; C5-O6-C7-C8 -3°; C7-C8-O9-C10 -128°", "delta_e_kcal_per_mol": 0.00}
{"conformer": "2", "shape": "C1-C2-C4-C5 -104°; C2-C4-C5-O6 68°; C4-C5-O6-C7 -96°; C5-O6-C7-C8 -2°; C7-C8-O9-C10 -140°", "delta_e_kcal_per_mol": 0.96}
{"conformer": "3", "shape": "C1-C2-C4-C5 -163°; C2-C4-C5-O6 71°; C4-C5-O6-C7 -128°; C5-O6-C7-C8 -147°; C7-C8-O9-C10 -135°", "delta_e_kcal_per_mol": 1.62}
{"conformer": "4", "shape": "C1-C2-C4-C5 179°; C2-C4-C5-O6 180°; C4-C5-O6-C7 -180°; C5-O6-C7-C8 2°; C7-C8-O9-C10 -35°", "delta_e_kcal_per_mol": 2.52}